**Bond dissociation enthalpies of CSCC(=O)SCc1ccc(C#N)cc1 (computed, isolated molecules, 298.15 K, ±0.03 eV)**

| bond | radicals formed | bond dissociation enthalpy (eV) |
| --- | --- | --- |
| C-S | [CH3] + N#Cc1ccc(CSC(=O)C[S])cc1 | 3.284 |
| C-S | C[S] + [CH2]C(=O)SCc1ccc(C#N)cc1 | 2.942 |
| C-C | [CH2]SC + N#Cc1ccc(CS[C]=O)cc1 | 3.299 |
| C-S | CSC[C]=O + N#Cc1ccc(C[S])cc1 | 3.352 |
| C-S | CSCC(=O)[S] + [CH2]c1ccc(C#N)cc1 | 2.624 |
| C-C | [CH2]SC(=O)CSC + N#Cc1cc[c]cc1 | 4.260 |
| C-C | CSCC(=O)SCc1cc[c]cc1 + [C]#N | 5.818 |
| C-H | [CH2]SCC(=O)SCc1ccc(C#N)cc1 + [H] | 4.116 |
| C-H | CS[CH]C(=O)SCc1ccc(C#N)cc1 + [H] | 3.721 |
| C-H | CSCC(=O)S[CH]c1ccc(C#N)cc1 + [H] | 3.669 |
| C-H | CSCC(=O)SCc1[c]cc(C#N)cc1 + [H] | 4.954 |
| C-H | CSCC(=O)SCc1c[c]c(C#N)cc1 + [H] | 4.963 |